Calculated vibrations (isolated molecules, harmonic)

FC(F)(F)c1ccc2nc[nH]c2c1, C8H5F3N2:

Harmonic vibrations (cm^-1): 16, 94, 166, 227, 249, 296, 360, 394, 438, 458, 460, 550, 580, 590, 649, 674, 678, 768, 781, 809, 842, 883, 887, 933, 949, 975, 1073, 1106, 1142, 1176, 1201, 1206, 1258, 1296, 1324, 1369, 1386, 1416, 1487, 1526, 1558, 1631, 1681, 3200, 3218, 3219, 3254, 3680
Zero-point energy: 3.355 eV
Entropy at 298.15 K (vibrations below 60 cm^-1 counted as 60): 406.6 J/(mol K)
Rotational constants (GHz): 2.151, 0.473, 0.416

CC1(C)CCC[C@@H]([N+](=O)[O-])C1, C8H15NO2:

Harmonic vibrations (cm^-1): 25, 104, 149, 174, 219, 262, 267, 304, 312, 326, 361, 411, 428, 462, 524, 557, 709, 751, 756, 846, 871, 895, 924, 933, 957, 968, 985, 1000, 1030, 1072, 1079, 1123, 1144, 1197, 1225, 1245, 1285, 1306, 1315, 1331, 1348, 1378, 1383, 1388, 1394, 1406, 1415, 1426, 1483, 1487, 1493, 1498, 1504, 1513, 1514, 1522, 1608, 3016, 3025, 3032, 3036, 3042, 3049, 3068, 3085, 3089, 3101, 3101, 3106, 3106, 3115, 3129
Zero-point energy: 6.242 eV
Entropy at 298.15 K (vibrations below 60 cm^-1 counted as 60): 422.7 J/(mol K)
Rotational constants (GHz): 1.844, 0.743, 0.669

C[C@@H]1OCN[C@@H]1NS(=O)(=O)c1ccccc1, C10H14N2O3S:

Harmonic vibrations (cm^-1): 36, 50, 58, 70, 116, 168, 192, 198, 215, 245, 264, 318, 331, 356, 408, 415, 460, 482, 500, 557, 568, 598, 622, 687, 704, 711, 737, 769, 782, 867, 882, 910, 939, 950, 999, 1001, 1014, 1016, 1027, 1046, 1053, 1098, 1105, 1118, 1122, 1140, 1170, 1176, 1187, 1195, 1205, 1254, 1292, 1323, 1328, 1345, 1358, 1395, 1403, 1416, 1426, 1440, 1474, 1481, 1492, 1506, 1516, 1550, 1631, 1636, 2987, 3017, 3052, 3106, 3114, 3132, 3138, 3187, 3196, 3203, 3210, 3214, 3578, 3584
Zero-point energy: 6.622 eV
Entropy at 298.15 K (vibrations below 60 cm^-1 counted as 60): 507.1 J/(mol K)
Rotational constants (GHz): 0.773, 0.376, 0.306